Computed conformers (gas phase, atoms numbered as in the SMILES, hydrogens last, machine-learned potential, ±0.4 kJ/mol):

COC(=O)c1occc1S(C)(=O)=O:

conformer: shape | energy above the lowest (kJ/mol)
1: C1-O2-C3-O4 0°; O2-C3-C5-O6 -14°; C8-C9-S10-C11 -119° | 0.0
2: C1-O2-C3-O4 6°; O2-C3-C5-O6 -166°; C8-C9-S10-C11 112° | 3.6

CC(C)(C)CCO[N+](=O)[O-]:

1: C1-C2-C5-C6 -61°; C2-C5-C6-O7 -179°; C5-C6-O7-N8 -180°; C6-O7-N8-O9 -180° | 0.0
2: C1-C2-C5-C6 -57°; C2-C5-C6-O7 -180°; C5-C6-O7-N8 80°; C6-O7-N8-O9 -176° | 0.9
3: C1-C2-C5-C6 -177°; C2-C5-C6-O7 -75°; C5-C6-O7-N8 -179°; C6-O7-N8-O9 0° | 2.6
4: C1-C2-C5-C6 175°; C2-C5-C6-O7 66°; C5-C6-O7-N8 76°; C6-O7-N8-O9 7° | 2.8

Fc1ccc(/C(=C\c2ccccc2)C2CC2)cc1:

1: C4-C5-C6-C7 -134°; C6-C7-C8-C9 38°; C5-C6-C14-C15 -165° | 0.0
2: C4-C5-C6-C7 135°; C6-C7-C8-C9 -40°; C5-C6-C14-C15 -140° | 4.3

NC(=O)c1nc(-c2ccccc2)cs1:

1: H15-N1-C2-O3 -178°; N1-C2-C4-N5 0°; N5-C6-C7-C8 -159° | 0.0
2: H15-N1-C2-O3 -159°; N1-C2-C4-N5 -155°; N5-C6-C7-C8 169° | 29.9

CC#C[C@@H](O)C(=O)CBr:

1: C3-C4-O5-H14 110°; C3-C4-C6-O7 -116°; C4-C6-C8-Br9 74°; hydrogen bond O5-H···O7 2.02 Å | 0.0
2: C3-C4-O5-H14 109°; C3-C4-C6-O7 -116°; C4-C6-C8-Br9 71°; hydrogen bond O5-H···O7 2.02 Å | 0.0
3: C3-C4-O5-H14 120°; C3-C4-C6-O7 -126°; C4-C6-C8-Br9 -110°; hydrogen bond O5-H···O7 2.01 Å | 6.2
4: C3-C4-O5-H14 41°; C3-C4-C6-O7 72°; C4-C6-C8-Br9 65° | 8.4

16
CC#C[C@@H](O)C(=O)CBr conformer 1, 0.0 kJ/mol
C 0.2591 3.1066 -0.1981
C -0.1232 1.7347 0.1188
C -0.4648 0.6106 0.3926
C -0.8652 -0.7705 0.6984
O -2.2533 -0.9445 0.7104
C -0.2335 -1.6873 -0.3532
O -0.9415 -2.3159 -1.1034
C 1.2678 -1.7579 -0.4291
Br 1.9024 -2.7976 1.0846
H 1.2232 3.1311 -0.7025
H -0.4797 3.5635 -0.8533
H 0.3313 3.7044 0.7078
H -0.4597 -1.0488 1.6750
H -2.4599 -1.4734 -0.0725
H 1.7244 -0.7777 -0.3465
H 1.5728 -2.2774 -1.3290

16
CC#C[C@@H](O)C(=O)CBr conformer 2, 0.0 kJ/mol
C -2.4362 -1.8501 -0.6132
C -1.5383 -0.7962 -0.1534
C -0.8187 0.0861 0.2454
C 0.0856 1.1396 0.7291
O -0.1392 1.4781 2.0681
C 1.5233 0.6408 0.5531
O 2.2186 0.4648 1.5253
C 2.0184 0.3559 -0.8395
Br 2.2497 2.0448 -1.7714
H -2.1074 -2.8222 -0.2519
H -3.4455 -1.6725 -0.2477
H -2.4686 -1.8805 -1.7004
H -0.0426 2.0298 0.1084
H 0.6164 1.1281 2.5593
H 1.2979 -0.2188 -1.4117
H 2.9866 -0.1275 -0.7996

16
CC#C[C@@H](O)C(=O)CBr conformer 3, 6.2 kJ/mol
C 1.8723 -1.4007 -1.9448
C 1.2098 -0.4077 -1.1072
C 0.6557 0.4216 -0.4299
C -0.0532 1.3863 0.4170
O -0.3639 2.5745 -0.2499
C -1.3269 0.7382 0.9605
O -2.3936 1.2778 0.7940
C -1.1786 -0.5519 1.7282
Br -1.9028 -2.0124 0.6837
H 2.0711 -2.3066 -1.3756
H 1.2448 -1.6622 -2.7943
H 2.8186 -1.0165 -2.3199
H 0.5750 1.6095 1.2898
H -1.3284 2.6462 -0.2212
H -1.7600 -0.5038 2.6427
H -0.1399 -0.7923 1.9269

16
CC#C[C@@H](O)C(=O)CBr conformer 4, 8.4 kJ/mol
C -1.4506 -2.5149 1.4627
C -0.8405 -1.6002 0.5049
C -0.3241 -0.8514 -0.2864
C 0.2968 0.0912 -1.2156
O -0.6251 0.9859 -1.8041
C 1.4582 0.8203 -0.5150
O 2.4887 0.2434 -0.2742
C 1.2842 2.2833 -0.1861
Br -0.1477 2.4862 1.1163
H -2.0636 -1.9695 2.1775
H -2.0792 -3.2433 0.9550
H -0.6801 -3.0509 2.0134
H 0.7578 -0.4581 -2.0371
H -1.2475 1.2563 -1.1226
H 0.9831 2.8560 -1.0564
H 2.1896 2.6658 0.2679

C=C(C)[C@@H](N)CNC(C)=O:

1: C1-C2-C4-N5 -11°; C2-C4-N5-H17 -169°; C2-C4-C6-N7 -61°; C4-C6-N7-C8 103°; C6-N7-C8-C9 -168° | 0.0
2: C1-C2-C4-N5 -8°; C2-C4-N5-H17 54°; C2-C4-C6-N7 -69°; C4-C6-N7-C8 101°; C6-N7-C8-C9 -179° | 6.3
3: C1-C2-C4-N5 112°; C2-C4-N5-H17 -58°; C2-C4-C6-N7 176°; C4-C6-N7-C8 -161°; C6-N7-C8-C9 -175° | 6.9
4: C1-C2-C4-N5 127°; C2-C4-N5-H17 -59°; C2-C4-C6-N7 -180°; C4-C6-N7-C8 -82°; C6-N7-C8-C9 -176° | 9.1
5: C1-C2-C4-N5 125°; C2-C4-N5-H17 179°; C2-C4-C6-N7 58°; C4-C6-N7-C8 155°; C6-N7-C8-C9 177° | 9.1